**Reaction enthalpies from bond strengths, computed (gas phase, 298.15 K, bond dissociation enthalpies in kJ/mol, from a machine-learned potential, ±2 kJ/mol)**

O=C=C(CF)CCO + O → O=C=C(CO)CF + CO: ΔH 68.2 kJ/mol
  broken: C-C in O=C=C(CF)CCO 328.6, O-H in O 496.4
  formed: C-O in O=C=C(CO)CF 355.2, C-H in CO 401.6

CC#CCSC(C)=O + CCl → CC#CC + CC(=O)SCCl: ΔH -2.7 kJ/mol
  broken: C-C in CC#CCSC(C)=O 487.2, C-Cl in CCl 349.7
  formed: C-C in CC#CC 523.6, C-Cl in CC(=O)SCCl 316.0